# Effects of one substituent, calculated (gas phase, 298.15 K, from a machine-learned potential, ±2 kJ/mol)

## Bond dissociation enthalpy

substituent	molecule	product	bond dissociation enthalpy (kJ/mol)
cyano	N#CC(N)CC(F)(F)F	N#C[C](N)CC(F)(F)F + [H]	339
dimethylphosphino	CP(C)C(N)CC(F)(F)F	CP(C)[C](N)CC(F)(F)F + [H]	360
methylsulfonyl	CS(=O)(=O)C(N)CC(F)(F)F	CS(=O)(=O)[C](N)CC(F)(F)F + [H]	367
fluoromethyl	NC(CF)CC(F)(F)F	N[C](CF)CC(F)(F)F + [H]	379
methyl	CC(N)CC(F)(F)F	C[C](N)CC(F)(F)F + [H]	381
ethyl	CCC(N)CC(F)(F)F	CC[C](N)CC(F)(F)F + [H]	381
H	NCCC(F)(F)F	N[CH]CC(F)(F)F + [H]	382

substituent	molecule	product	bond dissociation enthalpy (kJ/mol)
dimethylamino	CN(C)C1CN(C(F)(F)F)CCO1	CN(C)C1CN(C(F)(F)F)C[CH]O1 + [H]	407
amino	NC1CN(C(F)(F)F)CCO1	NC1CN(C(F)(F)F)C[CH]O1 + [H]	408
ethyl	CCC1CN(C(F)(F)F)CCO1	CCC1CN(C(F)(F)F)C[CH]O1 + [H]	408
benzyl	FC(F)(F)N1CCOC(Cc2ccccc2)C1	FC(F)(F)N1C[CH]OC(Cc2ccccc2)C1 + [H]	408
formyl	O=CC1CN(C(F)(F)F)CCO1	O=CC1CN(C(F)(F)F)C[CH]O1 + [H]	410
methylsulfonyl	CS(=O)(=O)C1CN(C(F)(F)F)CCO1	CS(=O)(=O)C1CN(C(F)(F)F)C[CH]O1 + [H]	412
ethynyl	C#CC1CN(C(F)(F)F)CCO1	C#CC1CN(C(F)(F)F)C[CH]O1 + [H]	414
vinyl	C=CC1CN(C(F)(F)F)CCO1	C=CC1CN(C(F)(F)F)C[CH]O1 + [H]	417

## Deprotonation enthalpy

substituent	molecule	product	deprotonation enthalpy (kJ/mol)
methylsulfonyl	CC(C[N+](=O)[O-])CS(C)(=O)=O	CC([CH-][N+](=O)[O-])CS(C)(=O)=O	1424
acetamido	CC(=O)NCC(C)C[N+](=O)[O-]	CC(=O)NCC(C)[CH-][N+](=O)[O-]	1430
hydroxy	CC(CO)C[N+](=O)[O-]	CC([CH-][N+](=O)[O-])CO	1449
chloro	CC(CCl)C[N+](=O)[O-]	CC([CH-][N+](=O)[O-])CCl	1454
phenyl	CC(Cc1ccccc1)C[N+](=O)[O-]	CC([CH-][N+](=O)[O-])Cc1ccccc1	1471
methoxycarbonyl	COC(=O)CC(C)C[N+](=O)[O-]	COC(=O)CC(C)[CH-][N+](=O)[O-]	1472
isopropyl	CC(C)CC(C)C[N+](=O)[O-]	CC(C)CC(C)[CH-][N+](=O)[O-]	1484
methyl	CCC(C)C[N+](=O)[O-]	CCC(C)[CH-][N+](=O)[O-]	1487